Distorted molecules, calculated positions (pm) and forces (nN, ±0.014). Atoms in the order of the SMILES, hydrogens last

CC#C/C=C/C=C/SC:

Energy above the relaxed shape: 131 zJ

{"atoms": ["C", "C", "C", "C", "C", "C", "C", "S", "C", "H", "H", "H", "H", "H", "H", "H", "H", "H", "H"],
 "positions": [[169.0, 424.8, -227.2], [83.5, 323.1, -167.1], [13.4, 238.0, -117.1], [-71.5, 140.1, -58.9], [-27.1, 23.0, -8.7], [-113.8, -75.8, 50.6], [-67.8, -191.9, 100.5], [-157.4, -298.6, 164.2], [-45.0, -435.2, 217.6], [237.0, 466.6, -153.3], [228.5, 382.4, -307.9], [109.2, 506.0, -268.1], [-177.6, 162.3, -55.5], [79.0, 1.1, -12.3], [-220.0, -53.7, 54.5], [38.1, -214.8, 97.1], [26.9, -392.9, 287.3], [-97.6, -517.0, 266.1], [5.6, -472.8, 129.1]],
 "forces": [[-0.005, 0.007, 0.011], [-0.004, -0.017, -0.005], [-0.018, -0.005, 0.008], [0.013, 0.111, -0.063], [-0.248, -0.203, 0.14], [0.38, 1.197, -0.635], [7.821, 7.17, -4.504], [-8.309, -10.456, 6.182], [0.34, 1.406, -0.716], [0.016, 0.014, 0.003], [0.007, 0.003, -0.016], [0.002, 0.006, -0.008], [0.007, 0.011, -0.003], [0.026, -0.012, -0.003], [0.005, -0.036, 0.02], [0.307, 0.547, -0.304], [0.118, -0.143, 0.014], [-0.582, 0.51, -0.188], [0.125, -0.111, 0.066]]}

C[Si](C)(C)N(Br)C(=O)O:

Energy above the relaxed shape: 922 zJ

{"atoms": ["C", "Si", "C", "C", "N", "Br", "C", "O", "O", "H", "H", "H", "H", "H", "H", "H", "H", "H", "H"],
 "positions": [[-5.1, 199.2, 59.7], [33.5, 27.6, -20.8], [208.5, 15.2, -72.4], [-63.3, 14.2, -178.8], [-1.4, -114.9, 86.4], [127.9, -245.2, 109.7], [-109.5, -115.6, 117.5], [-235.9, -53.1, 93.1], [-148.3, -238.0, 198.4], [-106.4, 181.8, 78.3], [16.6, 272.2, 13.6], [47.0, 200.5, 156.2], [240.7, 98.4, -130.4], [243.4, -65.4, -115.0], [276.7, 26.4, 15.5], [-169.3, 23.4, -155.7], [-39.9, -75.6, -245.2], [-37.5, 96.4, -250.7], [-248.5, -235.8, 225.5]],
 "forces": [[-1.508, -18.904, 10.523], [0.784, 3.295, -2.91], [0.316, 5.672, 6.376], [0.322, -0.706, -2.394], [25.612, 4.391, -9.241], [-0.225, -0.366, 0.499], [-41.059, -6.225, 11.638], [11.159, -1.181, 0.141], [-0.89, 1.942, -0.03], [-2.93, 0.797, 0.66], [4.368, 15.445, -10.677], [-0.292, 0.149, -0.064], [-0.421, 1.418, -1.262], [2.045, -7.122, -3.971], [-0.872, -0.141, -0.318], [-0.197, -0.49, -0.452], [-0.856, 1.173, 2.046], [-0.1, -0.394, 1.591], [4.743, 1.244, -2.155]]}